## Geometry and vibrations, calculated (isolated molecules, Å, at the energy minimum)

### CC(C)(C)C[C@H](c1ccccn1)c1cn[nH]n1, C13H18N4

35
CC(C)(C)C[C@H](c1ccccn1)c1cn[nH]n1
N 1.908 -0.392 1.577
H -0.606 -2.604 1.858
H -2.611 2.431 0.824
H -0.830 -1.307 -0.045
H -3.116 0.084 -0.056
H -1.280 3.363 0.132
H 2.700 0.490 -0.939
C 2.189 -1.740 3.546
H -2.293 -0.489 -1.515
H 2.781 -1.969 4.419
H 0.673 -3.223 3.907
H 1.424 -1.880 -3.939
H 0.352 1.469 0.390
C 2.081 -0.180 -1.505
N 2.427 -0.590 -2.723
C -0.508 0.800 0.298
N 0.468 -1.550 -2.169
C 0.856 -0.774 -1.156
C -2.644 0.399 -0.990
H -1.550 2.279 -2.682
C -0.834 1.755 -2.046
C 0.306 -2.088 2.120
H 0.015 2.419 -1.879
H -1.002 0.799 1.275
N 1.432 -1.392 -3.063
C -2.076 2.653 -0.100
H -2.771 3.138 -0.787
C 0.782 -1.063 1.304
C -1.503 1.379 -0.723
H 3.494 -0.174 2.862
C 2.587 -0.734 2.674
C 0.016 -0.630 0.073
H -0.482 0.883 -2.592
C 1.021 -2.431 3.259
H -3.408 0.871 -1.609

Vibrational wavenumbers, cm⁻¹: 26, 34, 64, 70, 79, 91, 169, 206, 232, 243, 270, 290, 298, 299, 324, 357, 380, 409, 411, 449, 506, 516, 557, 621, 655, 708, 718, 740, 758, 760, 815, 875, 891, 904, 924, 940, 952, 955, 961, 983, 990, 1011, 1012, 1021, 1039, 1062, 1071, 1086, 1118, 1154, 1164, 1176, 1197, 1209, 1237, 1248, 1267, 1288, 1297, 1307, 1336, 1352, 1373, 1389, 1400, 1403, 1429, 1434, 1471, 1480, 1486, 1488, 1493, 1495, 1509, 1513, 1516, 1526, 1566, 1620, 1639, 3014, 3020, 3022, 3029, 3065, 3084, 3093, 3095, 3100, 3103, 3107, 3130, 3171, 3186, 3200, 3213, 3293, 3686
Zero-point energy: 187.2 kcal/mol
Entropy at 298.15 K (vibrations below 60 cm^-1 counted as 60): 531.0 J/(mol K)
Rotational constants (GHz): 0.607, 0.368, 0.276

### CC(C)(C)C[C@]1(C(N)=O)CCC[C@H]2NCC[C@H]21, C14H26N2O

43
CC(C)(C)C[C@]1(C(N)=O)CCC[C@H]2NCC[C@H]21
H -2.705 0.400 1.124
C -2.217 -0.365 0.501
H 2.186 2.877 1.627
C -1.869 -0.764 -2.001
H 3.511 1.686 -1.533
C -0.361 -0.800 1.989
C 1.893 1.588 -0.081
C 1.055 2.599 -0.863
C 1.615 0.105 -0.430
H 0.478 -1.483 1.883
H 0.002 2.572 -0.584
C -0.700 -0.125 0.637
H 0.754 1.876 1.783
H -1.134 -2.719 0.282
H 4.008 1.103 0.056
H 0.148 -0.378 -2.700
C 0.508 -2.035 -0.773
H 2.350 1.161 2.000
C 1.778 1.886 1.419
H -0.571 0.951 0.719
N -0.237 -2.967 -0.135
H -0.093 -0.067 2.747
H -2.301 -0.526 -2.974
H 2.101 -0.106 -1.382
H -1.774 -1.850 -1.959
N -2.393 -1.674 1.138
C 3.362 1.814 -0.460
H -0.628 0.974 -1.884
H -3.762 -0.776 -0.933
O 1.411 -2.358 -1.533
H -3.007 0.795 -1.093
C -2.799 -0.261 -0.903
H -1.431 -2.542 2.811
C -1.639 -1.558 2.395
H 1.420 3.608 -0.660
H -0.071 -3.913 -0.432
H -2.197 -0.979 3.139
H 1.129 2.427 -1.937
H 2.173 -0.485 0.304
C -0.499 -0.108 -1.866
H 3.678 2.822 -0.187
C 0.200 -0.528 -0.556
H -3.371 -1.875 1.305

Vibrational wavenumbers, cm⁻¹: 43, 75, 97, 104, 128, 165, 200, 215, 226, 235, 248, 266, 287, 303, 315, 335, 341, 349, 383, 393, 414, 430, 470, 488, 514, 556, 600, 613, 638, 693, 722, 745, 777, 806, 827, 844, 859, 886, 911, 916, 924, 938, 941, 949, 956, 963, 985, 1011, 1040, 1048, 1054, 1072, 1083, 1109, 1115, 1137, 1152, 1155, 1178, 1206, 1224, 1230, 1242, 1256, 1268, 1286, 1290, 1301, 1322, 1327, 1348, 1354, 1366, 1377, 1380, 1389, 1399, 1400, 1404, 1410, 1418, 1432, 1437, 1476, 1482, 1487, 1491, 1494, 1496, 1501, 1508, 1516, 1517, 1525, 1526, 1665, 1726, 2926, 2998, 3017, 3023, 3024, 3025, 3032, 3048, 3057, 3065, 3079, 3088, 3092, 3093, 3094, 3095, 3103, 3106, 3107, 3110, 3113, 3126, 3130, 3309, 3526, 3646
Zero-point energy: 246.9 kcal/mol
Entropy at 298.15 K (vibrations below 60 cm^-1 counted as 60): 531.3 J/(mol K)
Rotational constants (GHz): 0.666, 0.379, 0.355